Bond strengths of CS(=O)(=O)CC(=O)CC#N (computed, isolated molecules, 298.15 K, ±0.5 kcal/mol)

{"bond": "C-C", "radicals_formed": "[CH2]C(=O)CS(C)(=O)=O + [C]#N", "bond_dissociation_enthalpy_kcal_per_mol": 111.3}
{"bond": "C-H", "radicals_formed": "[CH2]S(=O)(=O)CC(=O)CC#N + hydrogen atom ([H])", "bond_dissociation_enthalpy_kcal_per_mol": 104.9}
{"bond": "C-H", "radicals_formed": "CS(=O)(=O)[CH]C(=O)CC#N + hydrogen atom ([H])", "bond_dissociation_enthalpy_kcal_per_mol": 99.7}
{"bond": "C-H", "radicals_formed": "CS(=O)(=O)CC(=O)[CH]C#N + hydrogen atom ([H])", "bond_dissociation_enthalpy_kcal_per_mol": 90.8}
{"bond": "C-C", "radicals_formed": "[CH2]S(C)(=O)=O + N#CC[C]=O", "bond_dissociation_enthalpy_kcal_per_mol": 87.3}
{"bond": "C-C", "radicals_formed": "CS(=O)(=O)C[C]=O + [CH2]C#N", "bond_dissociation_enthalpy_kcal_per_mol": 77.1}
{"bond": "C-S", "radicals_formed": "methyl radical ([CH3]) + N#CCC(=O)C[S](=O)=O", "bond_dissociation_enthalpy_kcal_per_mol": 74.6}
{"bond": "C-S", "radicals_formed": "C[S](=O)=O + [CH2]C(=O)CC#N", "bond_dissociation_enthalpy_kcal_per_mol": 63.6}